Computed enthalpies of homolysis of N#CCC=CC(F)F (isolated molecules, 298.15 K, machine-learned potential, ±1.9 kJ/mol):

bond: radicals formed | enthalpy of homolysis (kJ/mol)
C-H: N#C[CH]C=CC(F)F + [H] | 344.9
C-H: N#CCC=C[C](F)F + [H] | 378.8
C-C: [CH2]C#N + [CH]=CC(F)F | 392.6
C-C: [C]#N + [CH2]C=CC(F)F | 438.8
C-C: [CH]=CCC#N + F[CH]F | 440.4
C-F: N#CCC=C[CH]F + [F] | 442.0
C-H: N#CC[C]=CC(F)F + [H] | 464.2
C-H: N#CCC=[C]C(F)F + [H] | 476.0